Calculated conformers of CO[C@](O)(CCO)CC(C)=O (isolated molecules, atoms numbered as in the SMILES, hydrogens last, ±0.4 kJ/mol)

conformer: shape, ΔE (kJ/mol)
1: C1-O2-C3-O4 -56°; O2-C3-O4-H15 -78°; O2-C3-C5-C6 60°; C3-C5-C6-O7 63°; C5-C6-O7-H20 72°; hydrogen bond O4-H···O7 1.90 Å, 0.0
2: C1-O2-C3-O4 55°; O2-C3-O4-H15 164°; O2-C3-C5-C6 -57°; C3-C5-C6-O7 -77°; C5-C6-O7-H20 -177°; hydrogen bond O4-H···O11 1.95 Å, 5.0
3: C1-O2-C3-O4 -56°; O2-C3-O4-H15 -78°; O2-C3-C5-C6 53°; C3-C5-C6-O7 63°; C5-C6-O7-H20 -169°; hydrogen bond O4-H···O7 1.89 Å, 5.6
4: C1-O2-C3-O4 -52°; O2-C3-O4-H15 -78°; O2-C3-C5-C6 53°; C3-C5-C6-O7 63°; C5-C6-O7-H20 -169°; hydrogen bond O4-H···O7 1.88 Å, 7.5
5: C1-O2-C3-O4 -61°; O2-C3-O4-H15 92°; O2-C3-C5-C6 -52°; C3-C5-C6-O7 -70°; C5-C6-O7-H20 -177°; hydrogen bond O4-H···O11 1.83 Å, 9.6